Conformers, computed (gas phase, atoms numbered as in the SMILES, hydrogens last, ±0.4 kJ/mol)

N[C@@H]1CC[C@H](C(=O)O)[C@@H]1C(F)F

conformer  shape                                                                                                        relative energy (kJ/mol)
1          H13-N1-C2-C3 -52°; C4-C5-C6-O7 116°; C5-C6-O8-H21 -3°; C5-C9-C10-F11 71°; hydrogen bond O8-H···N1 1.79 Å     0.0
2          H13-N1-C2-C3 76°; C4-C5-C6-O7 -68°; C5-C6-O8-H21 -178°; C5-C9-C10-F11 173°                                   3.5
3          H13-N1-C2-C3 -179°; C4-C5-C6-O7 127°; C5-C6-O8-H21 -14°; C5-C9-C10-F11 171°; hydrogen bond O8-H···N1 1.79 Å  4.5
4          H13-N1-C2-C3 -44°; C4-C5-C6-O7 5°; C5-C6-O8-H21 -179°; C5-C9-C10-F11 65°                                     6.7

N[C@@H]1CC[C@H](C(=O)O)[C@H]1C(F)F

conformer  shape                                                                                                      relative energy (kJ/mol)
1          H13-N1-C2-C3 -67°; C4-C5-C6-O7 -90°; C5-C6-O8-H21 -177°; C5-C9-C10-F11 55°                                 0.0
2          H13-N1-C2-C3 -172°; C4-C5-C6-O7 116°; C5-C6-O8-H21 -2°; C5-C9-C10-F11 61°; hydrogen bond O8-H···N1 1.84 Å  0.5
3          H13-N1-C2-C3 -55°; C4-C5-C6-O7 115°; C5-C6-O8-H21 -1°; C5-C9-C10-F11 177°; hydrogen bond O8-H···N1 1.82 Å  4.5
4          H13-N1-C2-C3 60°; C4-C5-C6-O7 -7°; C5-C6-O8-H21 178°; C5-C9-C10-F11 61°                                    5.5
5          H13-N1-C2-C3 -62°; C4-C5-C6-O7 -131°; C5-C6-O8-H21 178°; C5-C9-C10-F11 60°                                 5.8

O=C[C@@H]1NC[C@@H]2CCCC[C@@H]2[C@H]2CCCS[C@H]21

conformer  shape                                             relative energy (kJ/mol)
1          O1-C2-C3-N4 -13°; hydrogen bond N4-H···O1 2.17 Å  0.0
2          O1-C2-C3-N4 -14°                                  10.8
3          O1-C2-C3-N4 -123°                                 14.8
4          O1-C2-C3-N4 -13°; hydrogen bond N4-H···O1 2.13 Å  18.1
5          O1-C2-C3-N4 147°                                  24.6

O=C[C@@H]1NC[C@@H]2CCCC[C@H]2[C@H]2CCCS[C@H]21

conformer  shape                                                                                                                                 relative energy (kJ/mol)
1          O1-C2-C3-N4 -16°; C5 on C6 equatorial; C12 on C11 equatorial; C11 on C12 equatorial; C3 on C17 axial; hydrogen bond N4-H···O1 2.13 Å  0.0
2          O1-C2-C3-N4 116°; C5 on C6 equatorial; C12 on C11 equatorial; C11 on C12 equatorial; C3 on C17 axial                                  5.6
3          O1-C2-C3-N4 -115°; C5 on C6 equatorial; C12 on C11 equatorial; C11 on C12 equatorial; C3 on C17 axial                                 18.8
4          O1-C2-C3-N4 151°; C5 on C6 equatorial; C12 on C11 equatorial; C11 on C12 axial; C3 on C17 equatorial                                  30.6

C=C/C=C/OCCOC

conformer  shape                                                                                         relative energy (kJ/mol)
1          C1-C2-C3-C4 -180°; C3-C4-O5-C6 0°; C4-O5-C6-C7 -179°; O5-C6-C7-O8 73°; C6-C7-O8-C9 -176°      0.0
2          C1-C2-C3-C4 -180°; C3-C4-O5-C6 -1°; C4-O5-C6-C7 -179°; O5-C6-C7-O8 -77°; C6-C7-O8-C9 83°      2.1
3          C1-C2-C3-C4 179°; C3-C4-O5-C6 0°; C4-O5-C6-C7 179°; O5-C6-C7-O8 -178°; C6-C7-O8-C9 -82°       4.9
4          C1-C2-C3-C4 180°; C3-C4-O5-C6 -12°; C4-O5-C6-C7 96°; O5-C6-C7-O8 -77°; C6-C7-O8-C9 177°       6.2
5          C1-C2-C3-C4 -180°; C3-C4-O5-C6 -174°; C4-O5-C6-C7 -177°; O5-C6-C7-O8 -179°; C6-C7-O8-C9 179°  7.2

CC(=O)N[C@@H]1C(=O)N[C@@H]1c1ccc(Cl)cc1

conformer  shape                                                     relative energy (kJ/mol)
1          C1-C2-N4-C5 -176°; C2-N4-C5-C6 178°; N8-C9-C10-C11 169°   0.0
2          C1-C2-N4-C5 -177°; C2-N4-C5-C6 -179°; N8-C9-C10-C11 -11°  0.0
3          C1-C2-N4-C5 177°; C2-N4-C5-C6 -179°; N8-C9-C10-C11 169°   0.7
4          C1-C2-N4-C5 -178°; C2-N4-C5-C6 30°; N8-C9-C10-C11 -15°    14.1
5          C1-C2-N4-C5 -174°; C2-N4-C5-C6 29°; N8-C9-C10-C11 -14°    14.3